Geometry and vibrations, calculated (gas phase, Å, at the energy minimum):

O=[N+]([O-])c1ccc([C@@H]2N[C@H]2[SiH3])cc1, C8H10N2O2Si

Frequencies (harmonic, cm-1): 38, 50, 60, 103, 126, 162, 187, 234, 282, 328, 370, 418, 474, 515, 533, 601, 620, 641, 681, 703, 755, 779, 808, 848, 856, 872, 893, 912, 941, 956, 971, 985, 1004, 1026, 1034, 1091, 1119, 1133, 1147, 1181, 1197, 1232, 1266, 1323, 1327, 1348, 1386, 1423, 1466, 1538, 1584, 1652, 1655, 2239, 2261, 2263, 3125, 3137, 3184, 3203, 3234, 3236, 3492
Zero-point energy: 4.600 eV
Entropy at 298.15 K (vibrations below 60 cm^-1 counted as 60): 465.6 J/(mol K)
Rotational constants (GHz): 2.415, 0.271, 0.257

23
O=[N+]([O-])c1ccc([C@@H]2N[C@H]2[SiH3])cc1
O 2.50 2.21 -3.73
N 2.69 1.16 -3.14
O 3.54 0.33 -3.45
C 1.84 0.86 -1.99
C 0.88 1.78 -1.60
C 0.08 1.49 -0.51
C 0.24 0.29 0.19
C -0.66 -0.01 1.33
N -0.26 -1.11 2.21
C -1.45 -1.28 1.35
Si -3.16 -1.29 2.10
C 1.21 -0.62 -0.22
C 2.02 -0.34 -1.31
H 0.77 2.70 -2.16
H -0.67 2.20 -0.19
H -1.12 0.85 1.80
H -0.54 -0.90 3.16
H -1.25 -1.95 0.52
H -3.14 -0.27 3.17
H -3.48 -2.61 2.67
H -4.17 -0.94 1.08
H 1.34 -1.53 0.35
H 2.78 -1.03 -1.64

CC(=O)NCO[C@@H]1C[C@H](OC[C@@H]2CCc3nccnc32)CCN1, C16H24N4O3

Frequencies (harmonic, cm-1): 9, 13, 24, 33, 35, 45, 70, 81, 85, 116, 141, 151, 166, 209, 213, 245, 278, 296, 300, 352, 371, 402, 413, 432, 448, 455, 489, 514, 516, 552, 563, 592, 597, 618, 627, 644, 665, 713, 752, 795, 824, 843, 866, 878, 882, 892, 901, 910, 941, 953, 972, 983, 990, 998, 1003, 1014, 1044, 1057, 1074, 1082, 1095, 1105, 1112, 1129, 1139, 1150, 1158, 1165, 1172, 1177, 1179, 1186, 1199, 1226, 1251, 1268, 1270, 1282, 1283, 1292, 1302, 1314, 1342, 1344, 1349, 1353, 1355, 1366, 1390, 1398, 1402, 1405, 1424, 1428, 1432, 1437, 1475, 1476, 1478, 1485, 1496, 1497, 1499, 1500, 1502, 1514, 1520, 1550, 1596, 1621, 1761, 2952, 2958, 2974, 2985, 3042, 3051, 3054, 3059, 3060, 3063, 3073, 3088, 3094, 3106, 3108, 3119, 3122, 3130, 3162, 3167, 3179, 3196, 3493, 3638
Zero-point energy: 10.963 eV
Entropy at 298.15 K (vibrations below 60 cm^-1 counted as 60): 648.4 J/(mol K)
Rotational constants (GHz): 0.458, 0.108, 0.102

47
CC(=O)NCO[C@@H]1C[C@H](OC[C@@H]2CCc3nccnc32)CCN1
C -3.25 -5.55 0.47
C -3.76 -4.14 0.62
O -4.92 -3.89 0.88
N -2.82 -3.17 0.40
C -3.11 -1.78 0.58
O -2.68 -1.27 1.84
C -1.32 -0.94 1.95
C -0.86 0.17 1.03
C 0.60 0.50 1.26
O 0.94 1.52 0.34
C 2.18 2.14 0.60
C 2.37 3.25 -0.42
C 1.19 4.25 -0.46
C 0.29 3.83 -1.64
C 1.21 3.02 -2.50
N 0.98 2.62 -3.75
C 1.96 1.88 -4.28
C 3.12 1.56 -3.60
N 3.35 1.96 -2.34
C 2.39 2.70 -1.82
C 1.44 -0.76 1.10
C 0.92 -1.84 2.03
N -0.48 -2.12 1.74
H -3.79 -6.19 1.16
H -3.47 -5.90 -0.54
H -2.18 -5.63 0.63
H -1.86 -3.43 0.30
H -4.19 -1.67 0.57
H -2.66 -1.21 -0.23
H -1.24 -0.58 2.99
H -1.48 1.06 1.20
H -0.97 -0.12 -0.02
H 0.73 0.89 2.28
H 3.01 1.43 0.50
H 2.19 2.55 1.61
H 3.31 3.75 -0.19
H 0.64 4.27 0.48
H 1.57 5.25 -0.64
H -0.53 3.19 -1.31
H -0.14 4.67 -2.18
H 1.82 1.54 -5.30
H 3.89 0.96 -4.07
H 2.49 -0.56 1.32
H 1.37 -1.09 0.06
H 1.49 -2.76 1.90
H 1.06 -1.51 3.07
H -0.82 -2.84 2.38